Acidities, calculated (isolated molecules, 298.15 K, ±0.6 kcal/mol)

COC(=O)C1CCC(C=O)CC1NC(C)=O

ion formed: atom, deprotonation enthalpy (kcal/mol)
- COC(=O)C1CC[C-](C=O)CC1NC(C)=O: C, 349.7
- COC(=O)C1CCC(C=O)CC1[N-]C(C)=O: N, 349.7
- COC(=O)[C-]1CCC(C=O)CC1NC(C)=O: C, 355.4
- [CH2-]C(=O)NC1CC(C=O)CCC1C(=O)OC: C, 369.3

N#CN1CCC(CO)CC1=O

- N#CN1CCC(CO)[CH-]C1=O: C, 352.0
- N#CN1CCC(C[O-])CC1=O: O, 356.7

Oc1cc(Cl)ccn1

- [O-]c1cc(Cl)ccn1: O, 340.9

CC(=O)OC=CCCc1ccccc1

- [CH2-]C(=O)OC=CCCc1ccccc1: C, 364.3

O=P(O)(O)Oc1ncccc1Cl

- O=P([O-])(O)Oc1ncccc1Cl: O, 323.7

C#CCC1C=C(Oc2ccccc2)C1

- [C-]#CCC1C=C(Oc2ccccc2)C1: C, 373.9